# Heats of reaction (calculated, gas phase, 298.15 K, from a machine-learned potential, ±0.7 kcal/mol)

{"reaction": "CC(C)(C)c1ccccc1C(N)=O + ClCl ⇌ CC(C)(CCl)c1ccccc1C(N)=O + Cl", "type": "chlorination of a saturated carbon", "delta_h_kcal_per_mol": -30.3, "gibbs_energy_of_reaction_kcal_per_mol": -29.3}
{"reaction": "CC(C)(C)c1ccccc1C(N)=O + O[N+](=O)[O-] ⇌ CC(C)(C)c1c(C(N)=O)cccc1[N+](=O)[O-] + O", "type": "nitration of the aromatic ring with nitric acid", "delta_h_kcal_per_mol": -21.3, "gibbs_energy_of_reaction_kcal_per_mol": -19.4}
{"reaction": "NC(O)([SiH3])Cc1ccc(Cl)cc1 + ClCl ⇌ NC(O)([SiH3])C(Cl)c1ccc(Cl)cc1 + Cl", "type": "chlorination of a saturated carbon", "delta_h_kcal_per_mol": -28.9, "gibbs_energy_of_reaction_kcal_per_mol": -28.0}
{"reaction": "NC(O)([SiH3])Cc1ccc(Cl)cc1 + C ⇌ CCc1ccc(Cl)cc1 + NC(O)[SiH3]", "type": "exchange of groups with methane", "delta_h_kcal_per_mol": 8.5, "gibbs_energy_of_reaction_kcal_per_mol": 5.2}
{"reaction": "CC(=O)Nc1ncccc1[SiH3] + O ⇌ CC(=O)O + Nc1ncccc1[SiH3]", "type": "hydrolysis of the C(=O)-N bond", "delta_h_kcal_per_mol": 0.1, "gibbs_energy_of_reaction_kcal_per_mol": -1.9}
{"reaction": "CC(=O)Nc1ncccc1[SiH3] + O[N+](=O)[O-] ⇌ CC(=O)Nc1nc([N+](=O)[O-])ccc1[SiH3] + O", "type": "nitration of the aromatic ring with nitric acid", "delta_h_kcal_per_mol": -28.5, "gibbs_energy_of_reaction_kcal_per_mol": -27.2}
{"reaction": "C#CC1CNC1=O + ClCl ⇌ C#CC1(Cl)CNC1=O + Cl", "type": "chlorination of a saturated carbon", "delta_h_kcal_per_mol": -25.0, "gibbs_energy_of_reaction_kcal_per_mol": -24.4}
{"reaction": "C#CC1CNC1=O + [H][H] ⇌ C=CC1CNC1=O", "type": "hydrogenation of the C#C bond to C=C", "delta_h_kcal_per_mol": -41.8, "gibbs_energy_of_reaction_kcal_per_mol": -33.1}